**Calculated enthalpies of homolysis (gas phase, 298.15 K, machine-learned potential, ±0.5 kcal/mol)**

**CC(=O)CCC(=O)C=CC(F)(F)F**

bond: radicals formed | enthalpy of homolysis (kcal/mol)
C-C: [CH2]C(C)=O + [CH2]C(=O)C=CC(F)(F)F | 79.7
C-C: [CH2]CC(C)=O + O=[C]C=CC(F)(F)F | 84.1
C-C: acetyl radical (C[C]=O) + [CH2]CC(=O)C=CC(F)(F)F | 85.3
C-C: methyl radical ([CH3]) + O=[C]CCC(=O)C=CC(F)(F)F | 86.3
C-H: CC(=O)C[CH]C(=O)C=CC(F)(F)F + hydrogen atom ([H]) | 92.3
C-H: CC(=O)[CH]CC(=O)C=CC(F)(F)F + hydrogen atom ([H]) | 93.9
C-C: CC(=O)CC[C]=O + [CH]=CC(F)(F)F | 97.2
C-H: [CH2]C(=O)CCC(=O)C=CC(F)(F)F + hydrogen atom ([H]) | 97.6
C-C: [CH]=CC(=O)CCC(C)=O + F[C](F)F | 107.4
C-F: CC(=O)CCC(=O)C=C[C](F)F + fluorine atom ([F]) | 109.5
C-H: CC(=O)CCC(=O)[C]=CC(F)(F)F + hydrogen atom ([H]) | 109.9
C-H: CC(=O)CCC(=O)C=[C]C(F)(F)F + hydrogen atom ([H]) | 113.4

**CC(=O)CCC(=O)C=CCO**

C-H: CC(=O)CCC(=O)C=C[CH]O + hydrogen atom ([H]) | 67.6
C-O: [CH2]C=CC(=O)CCC(C)=O + hydroxyl radical ([OH]) | 76.3
C-C: [CH2]C(C)=O + [CH2]C(=O)C=CCO | 80.4
C-C: [CH2]CC(C)=O + O=[C]C=CCO | 85.5
C-C: acetyl radical (C[C]=O) + [CH2]CC(=O)C=CCO | 85.6
C-C: methyl radical ([CH3]) + O=[C]CCC(=O)C=CCO | 85.8
C-H: CC(=O)C[CH]C(=O)C=CCO + hydrogen atom ([H]) | 93.3
C-H: CC(=O)[CH]CC(=O)C=CCO + hydrogen atom ([H]) | 93.5
C-H: [CH2]C(=O)CCC(=O)C=CCO + hydrogen atom ([H]) | 97.0
C-C: CC(=O)CC[C]=O + [CH]=CCO | 97.8
C-C: [CH]=CC(=O)CCC(C)=O + [CH2]O | 97.8
O-H: CC(=O)CCC(=O)C=CC[O] + hydrogen atom ([H]) | 105.4
C-H: CC(=O)CCC(=O)C=[C]CO + hydrogen atom ([H]) | 106.3
C-H: CC(=O)CCC(=O)[C]=CCO + hydrogen atom ([H]) | 106.8